Deprotonation enthalpies, calculated (gas phase, 298.15 K, ±2 kJ/mol)

NC(=CC(F)(F)F)C1CC1

{"ion_formed": "[NH-]C(=CC(F)(F)F)C1CC1", "atom": "N", "deprotonation_enthalpy_kj_per_mol": 1484}

NC(=O)C(=CC1CC1)C1CC1

{"ion_formed": "[NH-]C(=O)C(=CC1CC1)C1CC1", "atom": "N", "deprotonation_enthalpy_kj_per_mol": 1504}

NC(=O)C(=CCF)C1CC1

{"ion_formed": "[NH-]C(=O)C(=CCF)C1CC1", "atom": "N", "deprotonation_enthalpy_kj_per_mol": 1477}